**Heats of reaction (calculated, gas phase, 298.15 K, ±3 kJ/mol)**

reaction	type	ΔH (kJ/mol)	ΔG (kJ/mol)	log10 K
OOCc1ccco1 + hydrogen, [H][H] → furfuryl alcohol, OCc1ccco1 + water, O	reduction of the hydroperoxide with hydrogen	-315.1	-324.7	56.9
OOCc1ccco1 + nitric acid, O[N+](=O)[O-] → O=[N+]([O-])c1ccc(COO)o1 + water, O	nitration of the aromatic ring with nitric acid	-103.6	-98.1	17.2
OOCc1ccco1 + chlorine, ClCl → OOCc1cc(Cl)co1 + hydrogen chloride, Cl	chlorination of the aromatic ring	-107.8	-105.8	18.5
OOCc1ccco1 + chlorine, ClCl → OOC(Cl)c1ccco1 + hydrogen chloride, Cl	chlorination of a saturated carbon	-124.3	-121.0	21.2
OB(O)Cc1cnon1 + chlorine, ClCl → OB(O)Cc1nonc1Cl + hydrogen chloride, Cl	chlorination of the aromatic ring	-118.3	-114.8	20.1
OB(O)Cc1cnon1 + chlorine, ClCl → OB(O)C(Cl)c1cnon1 + hydrogen chloride, Cl	chlorination of a saturated carbon	-106.3	-101.3	17.8
OB(O)Cc1cnon1 + nitric acid, O[N+](=O)[O-] → O=[N+]([O-])c1nonc1CB(O)O + water, O	nitration of the aromatic ring with nitric acid	-80.7	-73.0	12.8
CCCCCC[N+](=O)[O-] + chlorine, ClCl → CCC(Cl)CCC[N+](=O)[O-] + hydrogen chloride, Cl	chlorination of a saturated carbon	-134.1	-127.5	22.3
CCCCCC[N+](=O)[O-] + methane, C → pentane, CCCCC + CC[N+](=O)[O-]	exchange of groups with methane	14.0	6.4	-1.1
CCCCCC[N+](=O)[O-] + methane, C → butane, CCCC + CCC[N+](=O)[O-]	exchange of groups with methane	11.9	5.5	-1.0
CCCCCC[N+](=O)[O-] + 3 hydrogen, [H][H] → CCCCCCN + 2 water, O	reduction of the nitro group with hydrogen	-424.0	-410.0	71.8
C#CCCCC(N)=O + chlorine, ClCl → C#CCC(Cl)CC(N)=O + hydrogen chloride, Cl	chlorination of a saturated carbon	-124.8	-122.9	21.5
C#CCCCC(N)=O + water, O → C#CCCCC(=O)O + ammonia, N	hydrolysis of the C(=O)-N bond	3.3	4.6	-0.8
C#CCCCC(N)=O + methane, C → C#CCCCC + formamide, NC=O	exchange of groups with methane	40.6	30.5	-5.3
C#CCCCC(N)=O + chlorine, ClCl → C#CCCC(Cl)C(N)=O + hydrogen chloride, Cl	chlorination of a saturated carbon	-120.9	-117.2	20.5
FC(F)(F)C1=NNCC1 + chlorine, ClCl → FC(F)(F)C1=NNCC1Cl + hydrogen chloride, Cl	chlorination of a saturated carbon	-112.1	-109.0	19.1
FC(F)(F)C1=NNCC1 + methane, C → CC1=NNCC1 + fluoroform, FC(F)F	exchange of groups with methane	7.5	0.8	-0.1
FC(F)(F)C1=NNCC1 + hydrogen, [H][H] → FC(F)(F)C1CCNN1	hydrogenation of the C=N bond	-68.5	-30.6	5.4
FC(F)(F)C1=NNCC1 + chlorine, ClCl → FC(F)(F)C1=NNC(Cl)C1 + hydrogen chloride, Cl	chlorination of a saturated carbon	-136.9	-134.2	23.5